Proton affinities (calculated, gas phase, 298.15 K, from a machine-learned potential, ±0.5 kcal/mol)

**CS(=O)(=O)CC(=O)C=CCCN**

ion formed: atom | proton affinity (kcal/mol)
- CS(=O)(=O)CC(=O)C=CCC[NH3+]: N | 229.3
- CS(=O)(=O)CC(=[OH+])C=CCCN: O | 207.6

**CS(=O)(=O)CC(=O)C=CCF**

- CS(=O)(=O)CC(=[OH+])C=CCF: O | 202.4
- CS(=O)(=[OH+])CC(=O)C=CCF: O | 201.0

**CS(=O)(=O)CC(=O)C=CCN**

- CS(=O)(=O)CC(=O)C=CC[NH3+]: N | 228.2

**CS(=O)(=O)CC(=O)C=CCO**

- CS(=O)(=O)CC(=[OH+])C=CCO: O | 206.9
- CS(=O)(=O)CC(=O)C=CC[OH2+]: O | 205.4

**CS(=O)(=O)CC(=O)C=CCS**

- CS(=O)(=O)CC(=[OH+])C=CCS: O | 204.5
- CS(=O)(=O)CC(=O)C=CC[SH2+]: S | 198.2

**CS(=O)(=O)CC(=O)C=CC[N+](=O)[O-]**

- CS(=O)(=[OH+])CC(=O)C=CC[N+](=O)[O-]: O | 198.6
- CS(=O)(=O)CC(=[OH+])C=CC[N+](=O)[O-]: O | 198.2

**CS(=O)(=O)CC=CC(=O)CBr**

- CS(=O)(=O)CC=CC(=[OH+])CBr: O | 199.8

**CS(=O)(=O)CC=CC(=O)CC#N**

- CS(=O)(=[OH+])CC=CC(=O)CC#N: O | 200.5
- CS(=O)(=O)CC=CC(=[OH+])CC#N: O | 193.5
- CS(=O)(=O)CC=CC(=O)CC#[NH+]: N | 189.7